Bonds broken and formed, computed (gas phase, 298.15 K, bond dissociation enthalpies in kcal/mol, from a machine-learned potential, ±0.5 kcal/mol)

CC(CC(=O)O)N(C)C + [H][H] -> C + CNC(C)CC(=O)O; broken C-N in CC(CC(=O)O)N(C)C 78.4, H-H in [H][H] 104.1; formed C-H in C 104.7, N-H in CNC(C)CC(=O)O 93.8; ΔH 182.5 - 198.5 = -16.0 kcal/mol

CC(CC(=O)O)OP(=O)(O)O + C -> CO + CC(CC=O)OP(=O)(O)O; broken O-C in CC(CC(=O)O)OP(=O)(O)O 112.1, C-H in C 104.7; formed O-C in CO 91.8, C-H in CC(CC=O)OP(=O)(O)O 91.5; ΔH 216.8 - 183.3 = 33.5 kcal/mol

CC(CC(=O)O)OS(C)(=O)=O + C -> CCC(C)OS(C)(=O)=O + O=CO; broken C-C in CC(CC(=O)O)OS(C)(=O)=O 95.4, C-H in C 104.7; formed C-C in CCC(C)OS(C)(=O)=O 91.6, C-H in O=CO 98.4; ΔH 200.1 - 190.0 = 10.1 kcal/mol